Bond dissociation enthalpy by substituent, computed (isolated molecules, 298.15 K, machine-learned potential, ±0.5 kcal/mol)

substituent	molecule	product	bond dissociation enthalpy (kcal/mol)
dimethylphosphino	C=CC(O)P(C)C	[CH]=CC(O)P(C)C + [H]	111.3
4-cyanophenyl	C=CC(O)c1ccc(C#N)cc1	[CH]=CC(O)c1ccc(C#N)cc1 + [H]	111.4
2-oxopropyl	C=CC(O)CC(C)=O	[CH]=CC(O)CC(C)=O + [H]	111.5
4-aminophenyl	C=CC(O)c1ccc(N)cc1	[CH]=CC(O)c1ccc(N)cc1 + [H]	111.6
methylthio	C=CC(O)SC	[CH]=CC(O)SC + [H]	111.9
carboxy	C=CC(O)C(=O)O	[CH]=CC(O)C(=O)O + [H]	112.1
cyano	C=CC(O)C#N	[CH]=CC(O)C#N + [H]	112.1
dihydroxyboryl	C=CC(O)B(O)O	[CH]=CC(O)B(O)O + [H]	112.4

substituent	molecule	product	bond dissociation enthalpy (kcal/mol)
mercapto	Nc1ccc(CC(S)C(=O)O)cc1	[CH2]c1ccc(N)cc1 + O=C(O)[CH]S	62.0
trimethylsilyl	C[Si](C)(C)C(Cc1ccc(N)cc1)C(=O)O	C[Si](C)(C)[CH]C(=O)O + [CH2]c1ccc(N)cc1	71.4
carboxymethyl	Nc1ccc(CC(CC(=O)O)C(=O)O)cc1	[CH2]c1ccc(N)cc1 + O=C(O)[CH]CC(=O)O	71.9
cyanomethyl	N#CCC(Cc1ccc(N)cc1)C(=O)O	N#CC[CH]C(=O)O + [CH2]c1ccc(N)cc1	72.8
H	Nc1ccc(CCC(=O)O)cc1	[CH2]c1ccc(N)cc1 + [CH2]C(=O)O	73.3
trifluoromethyl	Nc1ccc(CC(C(=O)O)C(F)(F)F)cc1	[CH2]c1ccc(N)cc1 + O=C(O)[CH]C(F)(F)F	76.9

substituent	molecule	product	bond dissociation enthalpy (kcal/mol)
methylthio	CSc1ccc(C)o1	CSc1[c]cc(C)o1 + [H]	118.7
tert-butyl	Cc1ccc(C(C)(C)C)o1	Cc1c[c]c(C(C)(C)C)o1 + [H]	119.4
4-cyanophenyl	Cc1ccc(-c2ccc(C#N)cc2)o1	Cc1c[c]c(-c2ccc(C#N)cc2)o1 + [H]	119.5
ethyl	CCc1ccc(C)o1	CCc1[c]cc(C)o1 + [H]	119.6
methyl	Cc1ccc(C)o1	Cc1[c]cc(C)o1 + [H]	119.6
dimethylphosphino	Cc1ccc(P(C)C)o1	Cc1c[c]c(P(C)C)o1 + [H]	119.6
methoxycarbonyl	COC(=O)c1ccc(C)o1	COC(=O)c1[c]cc(C)o1 + [H]	120.5
acetoxy	CC(=O)Oc1ccc(C)o1	CC(=O)Oc1[c]cc(C)o1 + [H]	121.0